# Bond lengths and angles of C=C(O)/C=C/c1ccccc1 (calculated, gas phase, atoms numbered as in the SMILES, hydrogens last)

| bond | length (Å) |
| --- | --- |
| C1=C2 | 1.341 |
| C2-O3 | 1.365 |
| C2-C4 | 1.453 |
| C4=C5 | 1.343 |
| C5-C6 | 1.464 |
| C6:C7 | 1.398 |
| C7:C8 | 1.390 |
| C8:C9 | 1.389 |
| C9:C10 | 1.393 |
| C10:C11 | 1.386 |
| C11:C6 | 1.401 |

| angle | value (degrees) |
| --- | --- |
| C1-C2-O3 | 123.3 |
| C1-C2-C4 | 122.9 |
| O3-C2-C4 | 113.8 |
| C2-C4-C5 | 123.5 |
| C4-C5-C6 | 126.2 |
| C5-C6-C7 | 118.6 |
| C5-C6-C11 | 123.2 |
| C7-C6-C11 | 118.2 |
| C6-C7-C8 | 121.1 |
| C7-C8-C9 | 120.0 |
| C8-C9-C10 | 119.5 |
| C9-C10-C11 | 120.4 |
| C10-C11-C6 | 120.7 |